**Bond strengths of C=CC(=O)OCF, computed (gas phase, 298.15 K, from a machine-learned potential, ±0.4 kcal/mol)**

| bond | radicals formed | bond dissociation enthalpy (kcal/mol) |
| --- | --- | --- |
| C-F | [CH2]OC(=O)C=C + [F] | 114.4 |
| C-H | C=[C]C(=O)OCF + [H] | 112.7 |
| C-H | [CH]=CC(=O)OCF + [H] | 112.4 |
| C-C | [CH]=C + O=[C]OCF | 104.9 |
| C-H | C=CC(=O)O[CH]F + [H] | 101.3 |
| C-O | C=C[C]=O + [O]CF | 94.2 |
| C-O | C=CC([O])=O + [CH2]F | 94.1 |